Isomers, calculated (isolated molecules, 298.15 K)

**C12H10N4O3S2 (±0.04 eV)**

| isomer | relative enthalpy (eV) |
| --- | --- |
| NS(=O)(=O)c1sc2ccncc2c1COc1cnccn1 | 0.283 |
| CC(=O)Nc1cc(C#N)cc(S(=O)(=O)Nc2cncs2)c1 | 0.000 |

**C9H14O3S (±0.01 eV)**

| isomer | relative enthalpy (eV) |
| --- | --- |
| COC(=O)[C@@H]1CC[C@H](C=O)[C@@H](S)C1 | 0.051 |
| COC(=O)[C@@H]1CC[C@@H](C=O)[C@H](S)C1 | 0.000 |
| COC(=O)[C@@H]1CC[C@H](C=O)[C@H](S)C1 | 0.096 |
| COC(=O)[C@@H]1CC[C@@H](C=O)[C@@H](S)C1 | 0.030 |

**C5H5F2NO (±0.018 eV)**

| isomer | relative enthalpy (eV) |
| --- | --- |
| NC(=O)CC#CC(F)F | 0.890 |
| Cc1cc(C(F)F)no1 | 0.946 |
| N#C[C@@H](CC=O)C(F)F | 0.219 |
| N#CCC(=O)CC(F)F | 0.000 |
| C#CC[C@@H](N=O)C(F)F | 3.736 |
| NC(=O)C=C=CC(F)F | 0.679 |
| N#CCCC(=O)C(F)F | 0.135 |
| C=C[C@@H](N=C=O)C(F)F | 0.233 |
| C=C[C@@H](OC#N)C(F)F | 1.423 |
| FC(F)Nc1ccco1 | 0.260 |
| N#CCO/C=C/C(F)F | 1.104 |
| N#C/C=C(\O)CC(F)F | 0.089 |